## Heats of reaction, computed (isolated molecules, 298.15 K, machine-learned potential, ±0.7 kcal/mol)

| reaction | reaction enthalpy (kcal/mol) | Gibbs energy of reaction (kcal/mol) | log10 K |
| --- | --- | --- | --- |
| C=CCOC(C=C)c1ccc(C#N)cc1 + ClCl (chlorine) → C=CCOC(Cl)(C=C)c1ccc(C#N)cc1 + Cl (hydrogen chloride) | -31.3 | -30.1 | 22.1 |
| C=CCCC(C)[N+](=O)[O-] + [H][H] (hydrogen) → CCCCC(C)[N+](=O)[O-] | -29.9 | -21.7 | 15.9 |
| C[Si](C)(C)C1CCC2CCC2C1 + ClCl (chlorine) → C[Si](C)(C)C1CCC2C(Cl)CC2C1 + Cl (hydrogen chloride) | -32.5 | -31.8 | 23.3 |
| C=CN1CCOC(OC(C)=O)C1 + O (water) → CC(=O)OC1CN(C(C)O)CCO1 | -11.2 | 0.0 | 0.0 |
| O=C(O)c1cccc(C(=O)CF)c1 + O (water) → O=C(O)c1cccc(C(O)(O)CF)c1 | -7.6 | 4.4 | -3.2 |
| Brc1ccc2cc(Br)oc2c1 + Cl (hydrogen chloride) → Clc1ccc2cc(Br)oc2c1 + Br (hydrogen bromide) | 1.1 | 1.1 | -0.8 |
| C=Cc1ccc(O)cc1 + Cl (hydrogen chloride) → Oc1ccc(CCCl)cc1 | -12.8 | -2.5 | 1.8 |
| CP(C)C(Cl)Cl + ClCl (chlorine) → CP(C)C(Cl)(Cl)Cl + Cl (hydrogen chloride) | -24.4 | -23.5 | 17.2 |
| CN(CC1CC1)C(=O)C[N+](=O)[O-] + 3 [H][H] (hydrogen) → CN(CC1CC1)C(=O)CN + 2 O (water) | -107.3 | -105.0 | 77.0 |
| CC(=O)c1ncccc1C(C)(C)C + ClCl (chlorine) → CC(=O)c1ncccc1C(C)(C)CCl + Cl (hydrogen chloride) | -29.4 | -28.6 | 21.0 |
| C=CC1COC(C#N)C1 + Cl (hydrogen chloride) → CC(Cl)C1COC(C#N)C1 | -17.2 | -6.0 | 4.4 |
| CP(C)CC(N)(O)[N+](=O)[O-] + ClCl (chlorine) → CP(C)C(Cl)C(N)(O)[N+](=O)[O-] + Cl (hydrogen chloride) | -26.1 | -25.3 | 18.5 |